Conformers (computed, isolated molecules, atoms numbered as in the SMILES, hydrogens last, from a machine-learned potential, ±0.004 eV)

C=C[C@H](N)O/C=C/CO:

conformer,shape,energy above the lowest (eV)
1,C1-C2-C3-N4 115°; C2-C3-N4-H14 -180°; C2-C3-O5-C6 -82°; C3-O5-C6-C7 9°; C6-C7-C8-O9 -117°,0.000
2,C1-C2-C3-N4 -22°; C2-C3-N4-H14 180°; C2-C3-O5-C6 -79°; C3-O5-C6-C7 3°; C6-C7-C8-O9 -116°,0.014
3,C1-C2-C3-N4 -118°; C2-C3-N4-H14 -176°; C2-C3-O5-C6 -80°; C3-O5-C6-C7 0°; C6-C7-C8-O9 -116°,0.042
4,C1-C2-C3-N4 -115°; C2-C3-N4-H14 -177°; C2-C3-O5-C6 -79°; C3-O5-C6-C7 2°; C6-C7-C8-O9 115°,0.048
5,C1-C2-C3-N4 -117°; C2-C3-N4-H14 -175°; C2-C3-O5-C6 -165°; C3-O5-C6-C7 2°; C6-C7-C8-O9 116°,0.048

N#CCc1ccc(CC(=O)O)s1:

conformer,shape,energy above the lowest (eV)
1,C2-C3-C4-C5 4°; C6-C7-C8-C9 -101°; C7-C8-C9-O10 -100°; C8-C9-O11-H19 -177°,0.000
2,C2-C3-C4-C5 115°; C6-C7-C8-C9 109°; C7-C8-C9-O10 3°; C8-C9-O11-H19 -180°,0.016
3,C2-C3-C4-C5 -115°; C6-C7-C8-C9 -104°; C7-C8-C9-O10 -100°; C8-C9-O11-H19 -178°,0.031
4,C2-C3-C4-C5 107°; C6-C7-C8-C9 -112°; C7-C8-C9-O10 -98°; C8-C9-O11-H19 -177°,0.036
5,C2-C3-C4-C5 118°; C6-C7-C8-C9 -105°; C7-C8-C9-O10 2°; C8-C9-O11-H19 -179°,0.037

CC(=O)/C=C/C=N/c1ccc(C)cc1:

conformer,shape,energy above the lowest (eV)
1,C1-C2-C4-C5 0°; C4-C5-C6-N7 -180°; C6-N7-C8-C9 -39°,0.000
2,C1-C2-C4-C5 -178°; C4-C5-C6-N7 -180°; C6-N7-C8-C9 42°,0.044
3,C1-C2-C4-C5 179°; C4-C5-C6-N7 -5°; C6-N7-C8-C9 -40°,0.122
4,C1-C2-C4-C5 0°; C4-C5-C6-N7 0°; C6-N7-C8-C9 -91°,0.215

CC(=O)/C=C/C=N\c1ccc(C)cc1:

conformer,shape,energy above the lowest (eV)
1,C1-C2-C4-C5 2°; C4-C5-C6-N7 -175°; C6-N7-C8-C9 -124°,0.000
2,C1-C2-C4-C5 0°; C4-C5-C6-N7 180°; C6-N7-C8-C9 -92°,0.010
3,C1-C2-C4-C5 0°; C4-C5-C6-N7 -180°; C6-N7-C8-C9 -92°,0.012
4,C1-C2-C4-C5 178°; C4-C5-C6-N7 -176°; C6-N7-C8-C9 -127°,0.037
5,C1-C2-C4-C5 -178°; C4-C5-C6-N7 177°; C6-N7-C8-C9 -58°,0.038